Dissociation curves, computed (isolated molecules, molecules kept rigid in the shapes that they have in contact, zero with the same shapes far apart, ±0.1 kcal/mol):

**[SiH3]c1ccco1 and C1CO1, Si···O**

| distance (Å) | interaction energy (kcal/mol) |
| --- | --- |
| 2.70 | -2.0 |
| 2.90 | -3.7 |
| 3.10 | -4.1 |
| 3.30 | -3.9 |
| 3.50 | -3.4 |
| 3.80 | -2.6 |
| 4.10 | -2.0 |
| 4.60 | -1.2 |
| 5.10 | -0.7 |
| 6.10 | -0.3 |
| 7.10 | -0.1 |
| 9.10 | 0.0 |

**C=CC(=C)Br and C=C, Br···H**

| distance (Å) | interaction energy (kcal/mol) |
| --- | --- |
| 2.80 | -0.9 |
| 3.00 | -1.8 |
| 3.20 | -1.9 |
| 3.40 | -1.8 |
| 3.60 | -1.6 |
| 3.90 | -1.3 |
| 4.20 | -0.9 |
| 4.70 | -0.6 |
| 5.20 | -0.4 |
| 6.20 | -0.1 |
| 7.20 | -0.1 |
| 9.20 | 0.0 |

**OCC[C@@H]1CO1 and CO, O···H**

| distance (Å) | interaction energy (kcal/mol) |
| --- | --- |
| 1.52 | -7.0 |
| 1.72 | -10.7 |
| 1.92 | -11.5 |
| 2.12 | -11.0 |
| 2.32 | -10.0 |
| 2.62 | -8.1 |
| 2.92 | -6.1 |
| 3.42 | -3.3 |
| 3.92 | -1.4 |
| 4.92 | 0.0 |
| 5.92 | 0.2 |
| 7.92 | 0.1 |

**CS(N)(=O)=O and COC, H···O**

| distance (Å) | interaction energy (kcal/mol) |
| --- | --- |
| 1.47 | -2.7 |
| 1.67 | -7.7 |
| 1.87 | -8.8 |
| 2.07 | -8.2 |
| 2.27 | -7.1 |
| 2.57 | -5.3 |
| 2.87 | -3.8 |
| 3.37 | -2.3 |
| 3.87 | -1.4 |
| 4.87 | -0.6 |
| 5.87 | -0.3 |
| 7.87 | -0.1 |

**BrCCCBr and S, Br···S**

| distance (Å) | interaction energy (kcal/mol) |
| --- | --- |
| 3.77 | -1.7 |
| 3.97 | -2.6 |
| 4.17 | -2.8 |
| 4.37 | -2.7 |
| 4.57 | -2.4 |
| 4.87 | -1.9 |
| 5.17 | -1.5 |
| 5.67 | -0.9 |
| 6.17 | -0.6 |
| 7.17 | -0.2 |
| 8.17 | -0.1 |
| 10.17 | 0.0 |

**O=C(O)/C=N/O and ClC(Cl)Cl, H···Cl**

| distance (Å) | interaction energy (kcal/mol) |
| --- | --- |
| 2.25 | -2.5 |
| 2.45 | -4.1 |
| 2.65 | -4.5 |
| 2.85 | -4.3 |
| 3.05 | -3.8 |
| 3.35 | -3.1 |
| 3.65 | -2.4 |
| 4.15 | -1.6 |
| 4.65 | -1.0 |
| 5.65 | -0.5 |
| 6.65 | -0.2 |
| 8.65 | -0.1 |